## Computed bond dissociation enthalpies of COCc1ccn[nH]1 (isolated molecules, 298.15 K, machine-learned potential, ±0.5 kcal/mol)

bond	radicals formed	bond dissociation enthalpy (kcal/mol)
C-O	C[O] (methoxy radical) + [CH2]c1ccn[nH]1	73.0
C-O	[CH3] (methyl radical) + [O]Cc1ccn[nH]1	84.2
C-H	CO[CH]c1ccn[nH]1 + [H] (hydrogen atom)	84.6
C-H	[CH2]OCc1ccn[nH]1 + [H] (hydrogen atom)	97.1
C-C	[CH2]OC + [c]1ccn[nH]1	107.0
N-H	COCC1=CC=N[N]1 + [H] (hydrogen atom)	108.7
C-H	COCc1c[c]n[nH]1 + [H] (hydrogen atom)	117.2
C-H	COCc1[c]cn[nH]1 + [H] (hydrogen atom)	120.5